One bond to hydrogen stretched or pressed: calculated positions (Å) and forces (eV/Å, ±0.009); atoms in the order of the SMILES, hydrogens last

molecule                        bond    relaxed length (Å)  length (Å)  force on H, away from its neighbour (eV/Å)  energy above the relaxed shape (eV)
COC[C@@H]1O[C@@H]1c1ccc(OC)cc1  C1–H15  1.093               1.005       3.623                                       0.145
CC(C)CC(=O)O[C@@H](C)CBr        C9–H22  1.087               1.305       -4.037                                      0.535
CSc1ncccc1B(O)O                 C7–H17  1.081               1.405       -4.811                                      1.047
COC(=O)C[C@@](N)(O)[C@@H]1CO1   C5–H16  1.089               1.198       -2.684                                      0.163
CC(=O)O/C=C/O[Si](C)(C)C        C1–H13  1.087               0.956       6.459                                       0.371
C#CC/C=C(/O)CC(=C)C             O6–H15  0.964               1.157       -4.958                                      0.599

**COC[C@@H]1O[C@@H]1c1ccc(OC)cc1**

C1: at (-0.371, -2.752, 1.362); force (-2.866, -1.320, -1.234)
O2: at (-1.471, -2.368, 2.164); force (-0.112, 0.024, 0.044)
C3: at (-1.716, -0.980, 2.114); force (0.021, -0.036, 0.007)
C4: at (-0.671, -0.205, 2.871); force (-0.005, -0.006, 0.000)
O5: at (-0.765, 1.218, 2.786); force (0.026, -0.004, -0.001)
C6: at (0.386, 0.592, 2.218); force (-0.028, -0.014, -0.007)
C7: at (0.551, 0.680, 0.745); force (-0.019, 0.022, 0.000)
C8: at (-0.389, 1.308, -0.058); force (-0.003, -0.009, -0.010)
C9: at (-0.232, 1.364, -1.444); force (0.020, -0.014, 0.028)
C10: at (0.888, 0.784, -2.031); force (0.001, -0.001, -0.008)
O11: at (1.139, 0.777, -3.366); force (0.011, 0.009, 0.006)
C12: at (0.198, 1.429, -4.196); force (-0.033, -0.014, 0.001)
C13: at (1.849, 0.161, -1.230); force (-0.031, 0.005, -0.018)
C14: at (1.680, 0.117, 0.141); force (0.022, -0.015, 0.030)
H15: at (0.494, -2.378, 1.712); force (3.098, 1.367, 1.288)
H16: at (-0.327, -3.837, 1.389); force (-0.052, -0.006, -0.048)
H17: at (-0.501, -2.416, 0.330); force (-0.075, -0.037, -0.057)
H18: at (-1.773, -0.629, 1.079); force (-0.006, 0.008, 0.006)
H19: at (-2.684, -0.822, 2.588); force (0.001, 0.007, 0.003)
H20: at (-0.470, -0.582, 3.870); force (-0.003, 0.009, -0.010)
H21: at (1.294, 0.747, 2.791); force (0.005, 0.006, 0.003)
H22: at (-1.253, 1.764, 0.403); force (0.005, 0.002, 0.003)
H23: at (-0.981, 1.860, -2.039); force (-0.010, 0.012, -0.015)
H24: at (-0.784, 0.956, -4.127); force (0.017, 0.012, 0.002)
H25: at (0.573, 1.333, -5.209); force (0.009, -0.003, -0.005)
H26: at (0.110, 2.485, -3.939); force (0.003, -0.003, -0.002)
H27: at (2.715, -0.274, -1.705); force (0.015, -0.004, -0.002)
H28: at (2.434, -0.361, 0.754); force (-0.008, 0.004, -0.007)

**CC(C)CC(=O)O[C@@H](C)CBr**

C1: at (-2.564, 0.243, -2.173); force (-0.028, 0.007, 0.016)
C2: at (-1.614, 0.089, -0.993); force (-0.003, -0.004, 0.004)
C3: at (-2.376, -0.262, 0.278); force (-0.015, 0.000, -0.044)
C4: at (-0.561, -0.980, -1.319); force (0.009, 0.008, -0.016)
C5: at (0.442, -1.129, -0.213); force (0.006, 0.023, -0.007)
O6: at (0.542, -2.073, 0.530); force (0.008, -0.014, 0.010)
O7: at (1.223, -0.031, -0.128); force (-0.007, -0.033, 0.004)
C8: at (2.164, 0.002, 0.956); force (-0.119, 0.281, -0.070)
C9: at (3.206, 1.030, 0.586); force (-1.448, 3.045, -0.442)
C10: at (1.458, 0.275, 2.268); force (-0.028, 0.021, 0.009)
Br11: at (0.484, 1.958, 2.261); force (-0.032, -0.022, 0.036)
H12: at (-3.305, 1.017, -1.973); force (0.007, -0.008, -0.001)
H13: at (-2.028, 0.514, -3.082); force (0.009, 0.000, -0.013)
H14: at (-3.098, -0.690, -2.359); force (0.008, 0.002, 0.000)
H15: at (-1.089, 1.034, -0.836); force (-0.001, -0.003, 0.002)
H16: at (-2.883, -1.222, 0.165); force (0.001, 0.008, 0.007)
H17: at (-1.716, -0.329, 1.141); force (0.014, -0.001, 0.029)
H18: at (-3.129, 0.496, 0.494); force (0.003, 0.000, 0.000)
H19: at (-0.034, -0.702, -2.232); force (-0.004, -0.008, 0.009)
H20: at (-1.040, -1.947, -1.465); force (0.000, -0.003, 0.004)
H21: at (2.610, -0.990, 1.051); force (0.054, -0.003, -0.008)
H22: at (2.654, 2.200, 0.417); force (1.709, -3.619, 0.526)
H23: at (3.704, 0.739, -0.336); force (-0.082, 0.160, -0.052)
H24: at (3.952, 1.105, 1.376); force (-0.073, 0.163, -0.003)
H25: at (2.178, 0.343, 3.078); force (0.006, 0.001, 0.001)
H26: at (0.726, -0.495, 2.485); force (0.007, 0.001, -0.001)

**CSc1ncccc1B(O)O**

C1: at (1.419, -2.828, 0.417); force (0.026, 0.008, -0.013)
S2: at (-0.172, -2.049, 0.120); force (-0.006, 0.003, -0.002)
C3: at (0.238, -0.334, 0.276); force (0.075, 0.006, 0.050)
N4: at (1.395, -0.059, 0.873); force (-0.007, -0.031, -0.004)
C5: at (1.701, 1.227, 1.069); force (-0.004, -0.079, -0.006)
C6: at (0.870, 2.272, 0.705); force (-0.172, 0.338, -0.076)
C7: at (-0.326, 1.962, 0.069); force (-2.526, 2.984, -1.204)
C8: at (-0.675, 0.635, -0.187); force (-0.253, 0.308, -0.106)
B9: at (-1.992, 0.368, -1.003); force (-0.036, 0.041, -0.029)
O10: at (-2.305, -0.784, -1.653); force (-0.003, 0.002, 0.006)
O11: at (-2.863, 1.414, -1.099); force (-0.042, -0.050, -0.018)
H12: at (2.158, -2.467, -0.292); force (-0.012, -0.001, 0.004)
H13: at (1.253, -3.894, 0.276); force (-0.006, 0.001, 0.001)
H14: at (1.752, -2.627, 1.429); force (-0.006, 0.001, 0.004)
H15: at (2.655, 1.415, 1.545); force (-0.027, 0.016, -0.012)
H16: at (1.155, 3.294, 0.904); force (0.011, -0.023, 0.000)
H17: at (-1.200, 2.981, -0.345); force (2.986, -3.497, 1.415)
H18: at (-1.642, -1.474, -1.558); force (0.007, -0.010, -0.001)
H19: at (-3.621, 1.184, -1.640); force (-0.005, -0.016, -0.007)

**COC(=O)C[C@@](N)(O)[C@@H]1CO1**

C1: at (1.494, -3.101, 1.769); force (0.022, 0.003, 0.028)
O2: at (1.431, -2.189, 0.663); force (-0.005, 0.007, 0.006)
C3: at (0.544, -1.203, 0.801); force (-0.003, -0.075, -0.093)
O4: at (-0.164, -1.081, 1.776); force (0.006, 0.016, -0.020)
C5: at (0.557, -0.277, -0.384); force (-0.029, -1.328, -1.986)
C6: at (-0.612, 0.707, -0.373); force (-0.052, -0.051, -0.113)
N7: at (-1.856, -0.015, -0.482); force (-0.007, -0.002, 0.003)
O8: at (-0.523, 1.548, 0.767); force (0.031, -0.007, -0.013)
C9: at (-0.512, 1.588, -1.599); force (-0.005, 0.024, 0.011)
C10: at (-0.169, 3.004, -1.520); force (0.001, 0.002, -0.005)
O11: at (-1.525, 2.579, -1.725); force (0.001, -0.006, 0.004)
H12: at (0.536, -3.595, 1.902); force (-0.002, 0.001, -0.002)
H13: at (2.264, -3.816, 1.508); force (-0.008, 0.002, 0.003)
H14: at (1.753, -2.568, 2.680); force (-0.001, -0.010, -0.008)
H15: at (1.497, 0.276, -0.359); force (0.015, -0.042, -0.079)
H16: at (0.545, -0.939, -1.382); force (0.033, 1.473, 2.243)
H17: at (-2.018, -0.561, 0.355); force (-0.004, 0.004, -0.007)
H18: at (-2.610, 0.654, -0.573); force (0.004, 0.002, 0.007)
H19: at (-0.622, 0.968, 1.529); force (-0.001, -0.007, 0.023)
H20: at (-0.312, 1.044, -2.516); force (-0.001, -0.003, -0.005)
H21: at (0.285, 3.484, -2.377); force (-0.003, -0.002, 0.004)
H22: at (0.020, 3.435, -0.548); force (0.007, 0.002, 0.001)

**CC(=O)O/C=C/O[Si](C)(C)C**

C1: at (2.682, -2.264, 3.257); force (-5.639, -0.930, 2.319)
C2: at (1.701, -1.363, 2.572); force (-0.119, -0.009, 0.109)
O3: at (0.997, -0.550, 3.109); force (0.013, 0.001, -0.030)
O4: at (1.707, -1.588, 1.237); force (0.019, 0.004, -0.005)
C5: at (0.839, -0.811, 0.480); force (0.009, -0.020, -0.049)
C6: at (0.822, -1.005, -0.838); force (-0.008, 0.021, 0.041)
O7: at (0.043, -0.340, -1.720); force (-0.006, 0.003, -0.005)
Si8: at (-1.064, 0.875, -1.444); force (0.018, 0.000, -0.012)
C9: at (-1.703, 1.276, -3.137); force (0.029, 0.009, -0.001)
C10: at (-2.433, 0.256, -0.349); force (-0.024, -0.010, 0.006)
C11: at (-0.218, 2.349, -0.689); force (0.018, 0.011, 0.008)
H12: at (2.412, -3.303, 3.075); force (-0.096, 0.008, 0.047)
H13: at (3.557, -2.123, 2.898); force (5.910, 0.954, -2.424)
H14: at (2.674, -2.058, 4.322); force (-0.087, -0.029, -0.007)
H15: at (0.244, -0.106, 1.033); force (-0.011, 0.012, 0.010)
H16: at (1.464, -1.744, -1.296); force (0.011, -0.015, -0.006)
H17: at (-2.176, 0.406, -3.591); force (-0.006, -0.015, -0.007)
H18: at (-2.442, 2.077, -3.091); force (-0.014, 0.011, -0.001)
H19: at (-0.894, 1.601, -3.791); force (-0.009, -0.006, 0.008)
H20: at (-2.890, -0.639, -0.774); force (0.001, 0.005, 0.001)
H21: at (-2.091, 0.012, 0.656); force (0.003, 0.003, 0.008)
H22: at (-3.211, 1.016, -0.258); force (0.007, -0.005, -0.004)
H23: at (0.614, 2.679, -1.314); force (-0.015, -0.007, 0.010)
H24: at (-0.921, 3.180, -0.605); force (0.002, -0.002, -0.004)
H25: at (0.172, 2.145, 0.308); force (-0.006, 0.006, -0.013)

**C#CC/C=C(/O)CC(=C)C**

C1: at (-1.199, 0.256, 3.470); force (-0.013, 0.008, -0.042)
C2: at (-1.623, 0.540, 2.378); force (0.006, -0.003, 0.021)
C3: at (-2.112, 0.890, 1.041); force (-0.018, 0.035, -0.010)
C4: at (-1.075, 1.606, 0.219); force (-0.023, -0.003, 0.023)
C5: at (-0.323, 1.042, -0.728); force (0.312, -0.041, -0.208)
O6: at (0.556, 1.833, -1.420); force (3.196, -2.695, -2.175)
C7: at (-0.321, -0.401, -1.147); force (-0.056, -0.079, 0.018)
C8: at (1.068, -0.978, -1.036); force (-0.088, 0.029, 0.066)
C9: at (1.781, -1.272, -2.126); force (0.061, 0.051, -0.050)
C10: at (1.597, -1.144, 0.356); force (0.032, 0.000, -0.016)
H11: at (-0.831, 0.012, 4.435); force (0.010, -0.007, 0.022)
H12: at (-2.993, 1.526, 1.148); force (0.013, -0.009, 0.006)
H13: at (-2.454, -0.016, 0.543); force (-0.004, -0.018, -0.005)
H14: at (-0.915, 2.655, 0.425); force (0.004, 0.016, 0.010)
H15: at (1.330, 1.145, -1.935); force (-3.411, 2.743, 2.343)
H16: at (-0.666, -0.471, -2.181); force (0.006, 0.007, 0.010)
H17: at (-1.005, -0.971, -0.520); force (0.011, -0.016, -0.001)
H18: at (2.788, -1.660, -2.050); force (-0.004, -0.003, -0.002)
H19: at (1.365, -1.152, -3.118); force (-0.011, -0.015, -0.011)
H20: at (0.984, -1.856, 0.910); force (-0.010, -0.004, -0.001)
H21: at (1.550, -0.201, 0.900); force (-0.006, 0.011, -0.002)
H22: at (2.626, -1.498, 0.349); force (-0.006, -0.005, 0.001)